# Vibrations (calculated, gas phase, harmonic)

## COP(=O)(OC)[C@@H]1CCC[C@@H](S)C1, C8H17O3PS

Frequencies (harmonic, cm-1): 24, 62, 64, 72, 97, 109, 122, 157, 182, 201, 238, 241, 255, 269, 297, 317, 384, 413, 423, 470, 502, 512, 631, 702, 754, 793, 840, 850, 865, 877, 905, 933, 953, 1015, 1056, 1076, 1086, 1105, 1116, 1123, 1158, 1189, 1192, 1208, 1212, 1214, 1225, 1280, 1282, 1296, 1326, 1331, 1340, 1374, 1383, 1386, 1401, 1479, 1482, 1486, 1490, 1496, 1506, 1508, 1514, 1518, 1520, 2687, 3009, 3020, 3022, 3047, 3048, 3052, 3054, 3062, 3088, 3091, 3094, 3101, 3137, 3137, 3164, 3170
Zero-point energy: 158.5 kcal/mol
Entropy at 298.15 K (vibrations below 60 cm^-1 counted as 60): 527.6 J/(mol K)
Rotational constants (GHz): 1.024, 0.437, 0.353

## COP(=O)(OC)[C@@H]1CCC[C@H](S)C1, C8H17O3PS

Frequencies (harmonic, cm-1): 31, 53, 66, 85, 90, 106, 119, 142, 166, 191, 222, 228, 263, 270, 294, 330, 357, 418, 436, 443, 481, 508, 569, 722, 751, 814, 839, 852, 875, 891, 919, 938, 956, 1015, 1055, 1085, 1088, 1103, 1119, 1136, 1160, 1190, 1192, 1203, 1212, 1215, 1251, 1271, 1293, 1300, 1309, 1322, 1340, 1369, 1379, 1381, 1390, 1480, 1483, 1486, 1493, 1495, 1508, 1508, 1510, 1517, 1519, 2692, 2999, 3016, 3022, 3027, 3039, 3042, 3048, 3056, 3081, 3093, 3096, 3110, 3132, 3139, 3166, 3169
Zero-point energy: 158.3 kcal/mol
Entropy at 298.15 K (vibrations below 60 cm^-1 counted as 60): 532.2 J/(mol K)
Rotational constants (GHz): 1.053, 0.340, 0.314